# Conformers of CC(C)(C)[C@]1(C)CNCC[C@]2(Cc3nnon3)[C@H](F)C[C@@H]2[C@H]1N (calculated, gas phase, atoms numbered as in the SMILES, hydrogens last, machine-learned potential, ±0.004 eV)

conformer: shape | ΔE (eV)
- 1: C1-C2-C5-C6 -37°; C10-C11-C12-C13 -65°; C11-C12-C13-N14 83°; C21-C22-N23-H50 -61° | 0.000
- 2: C1-C2-C5-C6 82°; C10-C11-C12-C13 179°; C11-C12-C13-N14 -87°; C21-C22-N23-H50 -60° | 0.006
- 3: C1-C2-C5-C6 84°; C10-C11-C12-C13 177°; C11-C12-C13-N14 -88°; C21-C22-N23-H50 -57° | 0.105
- 4: C1-C2-C5-C6 -39°; C10-C11-C12-C13 -59°; C11-C12-C13-N14 85°; C21-C22-N23-H50 -67° | 0.147
- 5: C1-C2-C5-C6 -35°; C10-C11-C12-C13 -52°; C11-C12-C13-N14 -76°; C21-C22-N23-H50 -177° | 0.179